## Computed bonds broken and formed (gas phase, 298.15 K, bond dissociation enthalpies in kJ/mol, machine-learned potential, ±3 kJ/mol)

CS(=O)(=O)c1ccc2ccc(C=O)cc2n1 + ClCl (chlorine) → Cl (hydrogen chloride) + CS(=O)(=O)c1nc2cc(C=O)ccc2cc1Cl; broken H-C in CS(=O)(=O)c1ccc2ccc(C=O)cc2n1 485.1, Cl-Cl in ClCl (chlorine) 242.0; formed H-Cl in Cl (hydrogen chloride) 431.1, C-Cl in CS(=O)(=O)c1nc2cc(C=O)ccc2cc1Cl 397.1; ΔH 727.1 - 828.2 = -101.1 kJ/mol